Effects of one substituent (computed, gas phase, 298.15 K, from a machine-learned potential, ±2 kJ/mol)

Bond dissociation enthalpy:

substituent,molecule,product,bond dissociation enthalpy (kJ/mol)
vinyl,C=CC1CCN(CN)C(=O)C1,C=C[C]1CCN(CN)C(=O)C1 + [H],349.5
formyl,NCN1CCC(C=O)CC1=O,NCN1CC[C](C=O)CC1=O + [H],362.9
ethynyl,C#CC1CCN(CN)C(=O)C1,C#C[C]1CCN(CN)C(=O)C1 + [H],365.5
phenyl,NCN1CCC(c2ccccc2)CC1=O,NCN1CC[C](c2ccccc2)CC1=O + [H],366.0
acetyl,CC(=O)C1CCN(CN)C(=O)C1,CC(=O)[C]1CCN(CN)C(=O)C1 + [H],371.0
cyano,N#CC1CCN(CN)C(=O)C1,N#C[C]1CCN(CN)C(=O)C1 + [H],377.8
carboxy,NCN1CCC(C(=O)O)CC1=O,NCN1CC[C](C(=O)O)CC1=O + [H],380.5
amino,NCN1CCC(N)CC1=O,NCN1CC[C](N)CC1=O + [H],381.6
methoxycarbonyl,COC(=O)C1CCN(CN)C(=O)C1,COC(=O)[C]1CCN(CN)C(=O)C1 + [H],382.7
dimethylamino,CN(C)C1CCN(CN)C(=O)C1,CN(C)[C]1CCN(CN)C(=O)C1 + [H],383.0
methylthio,CSC1CCN(CN)C(=O)C1,CS[C]1CCN(CN)C(=O)C1 + [H],385.2
carbamoyl,NCN1CCC(C(N)=O)CC1=O,NCN1CC[C](C(N)=O)CC1=O + [H],387.5
nitro,NCN1CCC([N+](=O)[O-])CC1=O,NCN1CC[C]([N+](=O)[O-])CC1=O + [H],391.0
mercapto,NCN1CCC(S)CC1=O,NCN1CC[C](S)CC1=O + [H],391.2
acetamido,CC(=O)NC1CCN(CN)C(=O)C1,CC(=O)N[C]1CCN(CN)C(=O)C1 + [H],397.1
methoxy,COC1CCN(CN)C(=O)C1,CO[C]1CCN(CN)C(=O)C1 + [H],397.4
hydroxy,NCN1CCC(O)CC1=O,NCN1CC[C](O)CC1=O + [H],401.0
cyclopropyl,NCN1CCC(C2CC2)CC1=O,NCN1CC[C](C2CC2)CC1=O + [H],403.8
chloro,NCN1CCC(Cl)CC1=O,NCN1CC[C](Cl)CC1=O + [H],405.6
isopropyl,CC(C)C1CCN(CN)C(=O)C1,CC(C)[C]1CCN(CN)C(=O)C1 + [H],406.3
tert-butyl,CC(C)(C)C1CCN(CN)C(=O)C1,CC(C)(C)[C]1CCN(CN)C(=O)C1 + [H],406.7
benzyl,NCN1CCC(Cc2ccccc2)CC1=O,NCN1CC[C](Cc2ccccc2)CC1=O + [H],406.9
methyl,CC1CCN(CN)C(=O)C1,C[C]1CCN(CN)C(=O)C1 + [H],406.9
ethyl,CCC1CCN(CN)C(=O)C1,CC[C]1CCN(CN)C(=O)C1 + [H],407.8
aminomethyl,NCC1CCN(CN)C(=O)C1,NC[C]1CCN(CN)C(=O)C1 + [H],408.7
methylsulfonyl,CS(=O)(=O)C1CCN(CN)C(=O)C1,CS(=O)(=O)[C]1CCN(CN)C(=O)C1 + [H],409.3
bromo,NCN1CCC(Br)CC1=O,NCN1CC[C](Br)CC1=O + [H],409.7
hydroxymethyl,NCN1CCC(CO)CC1=O,NCN1CC[C](CO)CC1=O + [H],410.1
H,NCN1CCCCC1=O,NCN1CC[CH]CC1=O + [H],414.3
fluoro,NCN1CCC(F)CC1=O,NCN1CC[C](F)CC1=O + [H],415.8
acetoxy,CC(=O)OC1CCN(CN)C(=O)C1,CC(=O)O[C]1CCN(CN)C(=O)C1 + [H],416.1
trifluoromethyl,NCN1CCC(C(F)(F)F)CC1=O,NCN1CC[C](C(F)(F)F)CC1=O + [H],418.0

Deprotonation enthalpy:

substituent,molecule,product,deprotonation enthalpy (kJ/mol)
nitro,CC(=O)NCC#CC[N+](=O)[O-],CC(=O)NCC#C[CH-][N+](=O)[O-],1391.6
formyl,CC(=O)NCC#CCC=O,CC(=O)NCC#C[CH-]C=O,1415.7
acetyl,CC(=O)CC#CCNC(C)=O,CC(=O)[CH-]C#CCNC(C)=O,1426.2
cyano,CC(=O)NCC#CCC#N,CC(=O)NCC#C[CH-]C#N,1433.1
carboxy,CC(=O)NCC#CCC(=O)O,CC(=O)NCC#C[CH-]C(=O)O,1437.5
methylsulfonyl,CC(=O)NCC#CCS(C)(=O)=O,CC(=O)NCC#C[CH-]S(C)(=O)=O,1439.0
methoxycarbonyl,COC(=O)CC#CCNC(C)=O,COC(=O)[CH-]C#CCNC(C)=O,1453.2
carbamoyl,CC(=O)NCC#CCC(N)=O,CC(=O)NCC#C[CH-]C(N)=O,1469.7

substituent,molecule,product,deprotonation enthalpy (kJ/mol)
nitroamino,NC(=O)CC(O)CN[N+](=O)[O-],NC(=O)CC([O-])CN[N+](=O)[O-],1422.9
carbamoyl,NC(=O)CC(O)CC(N)=O,NC(=O)CC([O-])CC(N)=O,1426.5
nitro,NC(=O)CC(O)C[N+](=O)[O-],NC(=O)CC([O-])C[N+](=O)[O-],1440.7
cyano,N#CCC(O)CC(N)=O,N#CCC([O-])CC(N)=O,1443.1
methylsulfonyl,CS(=O)(=O)CC(O)CC(N)=O,CS(=O)(=O)CC([O-])CC(N)=O,1446.3
peroxycarboxy,NC(=O)CC(O)CC(=O)OO,NC(=O)CC([O-])CC(=O)OO,1448.2
hydroxy,NC(=O)CC(O)CO,NC(=O)CC([O-])CO,1452.1
acetamido,CC(=O)NCC(O)CC(N)=O,CC(=O)NCC([O-])CC(N)=O,1452.7
azido,[N-]=[N+]=NCC(O)CC(N)=O,[N-]=[N+]=NCC([O-])CC(N)=O,1453.0
chloro,NC(=O)CC(O)CCl,NC(=O)CC([O-])CCl,1456.2
trifluoromethyl,NC(=O)CC(O)CC(F)(F)F,NC(=O)CC([O-])CC(F)(F)F,1457.6
acetyl,CC(=O)CC(O)CC(N)=O,CC(=O)CC([O-])CC(N)=O,1459.6
formyl,NC(=O)CC(O)CC=O,NC(=O)CC([O-])CC=O,1460.2
bromo,NC(=O)CC(O)CBr,NC(=O)CC([O-])CBr,1464.2
fluoro,NC(=O)CC(O)CF,NC(=O)CC([O-])CF,1467.3
mercapto,NC(=O)CC(O)CS,NC(=O)CC([O-])CS,1467.9
benzyl,NC(=O)CC(O)CCc1ccccc1,NC(=O)CC([O-])CCc1ccccc1,1468.3
acetoxy,CC(=O)OCC(O)CC(N)=O,CC(=O)OCC([O-])CC(N)=O,1471.8
amino,NCC(O)CC(N)=O,NCC([O-])CC(N)=O,1472.6
methylthio,CSCC(O)CC(N)=O,CSCC([O-])CC(N)=O,1473.1
phenyl,NC(=O)CC(O)Cc1ccccc1,NC(=O)CC([O-])Cc1ccccc1,1473.9
ethynyl,C#CCC(O)CC(N)=O,C#CCC([O-])CC(N)=O,1474.1
methoxycarbonyl,COC(=O)CC(O)CC(N)=O,COC(=O)CC([O-])CC(N)=O,1475.1
aminomethyl,NCCC(O)CC(N)=O,NCCC([O-])CC(N)=O,1476.1
tert-butyl,CC(C)(C)CC(O)CC(N)=O,CC(C)(C)CC([O-])CC(N)=O,1478.1
isopropyl,CC(C)CC(O)CC(N)=O,CC(C)CC([O-])CC(N)=O,1478.2
vinyl,C=CCC(O)CC(N)=O,C=CCC([O-])CC(N)=O,1479.1
ethyl,CCCC(O)CC(N)=O,CCCC([O-])CC(N)=O,1479.3
cyclopropyl,NC(=O)CC(O)CC1CC1,NC(=O)CC([O-])CC1CC1,1480.2
methyl,CCC(O)CC(N)=O,CCC([O-])CC(N)=O,1484.1
hydroxymethyl,NC(=O)CC(O)CCO,NC(=O)CC([O-])CCO,1486.5
H,CC(O)CC(N)=O,CC([O-])CC(N)=O,1488.5
methoxy,COCC(O)CC(N)=O,COCC([O-])CC(N)=O,1489.9
dimethylamino,CN(C)CC(O)CC(N)=O,CN(C)CC([O-])CC(N)=O,1491.8